Bond dissociation enthalpy by substituent, computed (gas phase, 298.15 K, ±0.02 eV):

substituent	molecule	product	bond dissociation enthalpy (eV)
tert-butyl	CC(C)(C)C1CCCC1=O	CC(C)(C)C1[CH]CCC1=O + [H]	4.253
4-chlorophenyl	O=C1CCCC1c1ccc(Cl)cc1	O=C1CC[CH]C1c1ccc(Cl)cc1 + [H]	4.266
4-pyridyl	O=C1CCCC1c1ccncc1	O=C1CC[CH]C1c1ccncc1 + [H]	4.272
H	cyclopentanone, O=C1CCCC1	O=C1C[CH]CC1 + [H]	4.275
methyl	CC1CCCC1=O	CC1[CH]CCC1=O + [H]	4.303

substituent	molecule	product	bond dissociation enthalpy (eV)
4-pyridyl	[SiH3]OCc1ccncc1	[SiH3]O[CH]c1ccncc1 + [H]	3.617
ethynyl	C#CCO[SiH3]	C#C[CH]O[SiH3] + [H]	3.646
silyl	[SiH3]CO[SiH3]	[SiH3][CH]O[SiH3] + [H]	3.947
hydroxymethyl	OCCO[SiH3]	OC[CH]O[SiH3] + [H]	4.173
methoxy	COCO[SiH3]	CO[CH]O[SiH3] + [H]	4.220